Calculated geometry and vibrations (gas phase, Å, at the energy minimum)

CN[C@H]1CCNC[C@H](/C=N\c2ccc3nccnc3c2)C1, C16H21N5

Frequencies (harmonic, cm-1): 12, 16, 26, 68, 92, 122, 126, 137, 167, 177, 226, 246, 262, 289, 300, 310, 346, 395, 403, 408, 422, 452, 458, 489, 532, 540, 578, 590, 617, 631, 680, 702, 731, 750, 761, 783, 804, 841, 853, 855, 879, 884, 903, 905, 934, 948, 967, 976, 986, 986, 1000, 1033, 1042, 1060, 1083, 1091, 1120, 1136, 1138, 1155, 1172, 1178, 1188, 1206, 1210, 1239, 1253, 1262, 1272, 1276, 1291, 1320, 1324, 1337, 1357, 1370, 1380, 1382, 1390, 1403, 1404, 1419, 1427, 1458, 1459, 1477, 1484, 1485, 1497, 1505, 1507, 1512, 1522, 1531, 1534, 1603, 1608, 1659, 1712, 2965, 2968, 2970, 3008, 3019, 3043, 3056, 3066, 3067, 3073, 3075, 3082, 3090, 3119, 3164, 3180, 3191, 3201, 3209, 3507, 3560
Zero-point energy: 943 kJ/mol
Entropy at 298.15 K (vibrations below 60 cm^-1 counted as 60): 572.7 J/(mol K)
Rotational constants (GHz): 0.516, 0.178, 0.155

42
CN[C@H]1CCNC[C@H](/C=N\c2ccc3nccnc3c2)C1
C -2.0627 2.6781 0.8403
H 0.2964 -0.0603 0.4982
C 0.0459 -2.4025 -1.2404
H 0.4930 4.3587 2.3487
H 1.2950 -3.9182 -0.3734
H -0.6898 -2.0638 -3.8300
H -2.5407 0.6047 1.1587
N 2.5018 -1.1954 -0.3070
N -3.0845 2.8472 -0.0452
N -1.3438 4.9821 0.6188
H 3.4370 -3.0611 -0.7534
C 0.0073 2.2969 2.6753
H -2.4743 6.0870 -0.6870
C -1.8693 1.4081 1.4274
N 0.0709 -1.2162 -2.0833
H -0.7230 -3.0584 -1.6605
C -0.1542 3.5287 2.1037
C 2.6401 -2.4015 -1.1210
H -1.4565 -1.6626 0.0841
H 0.2429 -0.5898 -4.0628
H 2.3708 -0.6815 1.6979
H -0.5014 -2.9863 0.7422
H -0.0341 -1.9176 2.9369
C 0.1950 -1.5193 -3.4991
H 0.7877 2.1193 3.4022
H -4.0086 4.2060 -1.2675
C -3.2032 4.0468 -0.5613
C 0.3943 -1.0439 0.9578
H 1.4230 -3.8370 -2.1073
H 2.9324 -2.0741 -2.1201
C -0.4418 -2.0553 0.1681
N -0.6572 -0.0131 2.9838
C 1.8922 -1.3748 1.0047
C -0.1314 -0.9933 2.3645
H 2.0478 -2.3854 1.4073
C -0.8455 1.2173 2.3232
C -2.3341 5.1146 -0.2317
H 0.8447 -0.6339 -1.7845
C 1.3526 -3.2194 -1.2104
H 1.0759 -2.1209 -3.7608
C -1.1958 3.7482 1.1711
H 3.4054 -0.7579 -0.2081

CN[C@H]1CCNC[C@@H](/C=N\c2ccc3nccnc3c2)C1, C16H21N5

Frequencies (harmonic, cm-1): 14, 26, 33, 59, 87, 101, 120, 129, 175, 180, 228, 248, 263, 284, 314, 333, 367, 394, 415, 430, 439, 458, 476, 484, 500, 532, 544, 586, 596, 628, 654, 707, 733, 760, 782, 790, 806, 838, 853, 857, 881, 901, 911, 911, 936, 947, 972, 976, 985, 986, 987, 1018, 1042, 1046, 1080, 1111, 1120, 1136, 1145, 1154, 1162, 1174, 1190, 1201, 1207, 1219, 1239, 1269, 1276, 1283, 1302, 1314, 1319, 1340, 1354, 1356, 1378, 1380, 1395, 1404, 1406, 1414, 1429, 1458, 1460, 1477, 1483, 1485, 1493, 1494, 1504, 1508, 1509, 1528, 1530, 1602, 1607, 1659, 1707, 2944, 2972, 2981, 3004, 3026, 3036, 3048, 3063, 3072, 3081, 3088, 3096, 3100, 3122, 3164, 3180, 3192, 3202, 3209, 3506, 3558
Zero-point energy: 943 kJ/mol
Entropy at 298.15 K (vibrations below 60 cm^-1 counted as 60): 574.7 J/(mol K)
Rotational constants (GHz): 0.535, 0.183, 0.150

42
CN[C@H]1CCNC[C@@H](/C=N\c2ccc3nccnc3c2)C1
H -1.4867 0.7283 -1.8159
C 2.2290 -0.8467 0.5729
C 0.9512 2.9897 2.5153
C -2.2854 0.0057 -2.0234
C 0.3652 3.6968 1.4384
H -1.5205 6.2717 0.8291
H 1.5561 1.7825 -1.1316
C -0.9086 5.3967 0.6508
C 1.9258 1.4175 0.9489
H -0.2747 -5.2353 -0.4014
H 1.1984 -4.4225 1.0564
C 0.7684 -1.1983 0.5794
C -0.4544 -4.2063 -0.0903
N -1.8417 -1.3671 -2.2101
H 1.0065 -1.7628 -1.4894
C 1.3832 2.1001 -0.1131
C 0.5908 3.2461 0.1147
H -0.4533 -2.5285 1.7590
H -1.2595 -4.2286 0.6598
H 0.7740 3.3516 3.5180
H -1.9029 -3.8163 -1.6056
H -2.9887 0.0372 -1.1913
N 2.7590 0.2989 0.7474
H -1.7232 -1.7404 -0.1964
H 1.2503 -2.5509 2.1793
H 2.9122 -1.6761 0.3915
C 0.2708 -1.2410 -0.8721
H 2.1798 1.3404 3.0886
C -0.9366 -3.4156 -1.2965
H 0.2288 -0.2118 -1.2286
C 0.5593 -2.5191 1.3350
H -1.2751 -1.4360 -3.0473
N -0.3978 4.7918 1.6974
N 0.0442 3.8934 -0.9532
C -1.0958 -1.9135 -1.0788
H -2.8119 0.3345 -2.9169
H -0.2388 -3.5652 -2.1256
H -1.1332 5.4762 -1.5050
C 1.7189 1.8833 2.2752
C -0.6877 4.9453 -0.6726
N 0.7815 -3.6924 0.4984
H 0.2229 -0.4134 1.1094

CN[C@H]1CCNC[C@H](F)[C@H]1[P@](C)[C@@H](C)C(=O)Nc1ccno1, C14H24FN4O2P

Frequencies (harmonic, cm-1): 32, 39, 47, 62, 80, 90, 96, 112, 128, 144, 162, 168, 179, 187, 202, 210, 223, 237, 246, 269, 275, 304, 307, 322, 337, 354, 364, 388, 432, 449, 458, 525, 572, 604, 621, 632, 647, 686, 700, 705, 734, 758, 766, 796, 815, 827, 866, 869, 891, 901, 905, 915, 917, 926, 938, 953, 959, 1005, 1017, 1023, 1043, 1048, 1060, 1076, 1089, 1103, 1106, 1127, 1168, 1170, 1172, 1183, 1204, 1217, 1222, 1227, 1250, 1273, 1280, 1293, 1307, 1311, 1339, 1357, 1360, 1362, 1377, 1390, 1394, 1402, 1412, 1426, 1460, 1474, 1483, 1486, 1490, 1497, 1498, 1503, 1505, 1507, 1516, 1521, 1525, 1576, 1655, 1764, 2965, 2975, 2984, 3018, 3040, 3042, 3049, 3056, 3062, 3071, 3078, 3081, 3083, 3108, 3112, 3125, 3126, 3141, 3146, 3246, 3321, 3503, 3563, 3587
Zero-point energy: 1017 kJ/mol
Entropy at 298.15 K (vibrations below 60 cm^-1 counted as 60): 657.0 J/(mol K)
Rotational constants (GHz): 0.348, 0.241, 0.178

46
CN[C@H]1CCNC[C@H](F)[C@H]1[P@](C)[C@@H](C)C(=O)Nc1ccno1
H -2.1415 -1.9395 -1.5048
N -0.4312 1.5229 -2.1568
C -0.4420 -2.4468 1.3354
H 2.4026 3.9401 0.3853
N -1.5794 -1.6665 -0.7122
O 1.8141 1.3067 -2.4259
H 2.0293 4.2501 -1.3119
H 1.2496 3.2129 2.3686
C 2.2184 3.4663 -0.5784
H -1.1485 1.7903 -1.4996
H 2.1566 -1.5482 4.3307
H 0.1353 -0.9700 3.3233
C -0.1226 -0.1952 -3.9789
H 0.0199 -3.3353 1.7690
F -1.7009 1.5349 0.4098
O -2.1006 0.2739 -3.0685
C -1.1547 -1.0034 -4.5160
C 0.5768 -1.3008 1.3597
C 0.8829 1.7396 -1.7797
C -2.3046 -0.7525 0.1459
N 0.9572 -0.9540 2.7313
H -0.2420 -3.2557 -0.6551
H -1.5722 0.2700 1.9401
H 0.1970 -0.2761 -0.4562
C 1.0354 2.5055 -0.4916
H -2.9654 -0.1540 -0.4787
H 0.1127 3.0458 -0.2768
H -1.2641 -2.1822 2.0084
P 1.3731 1.2925 0.9143
H 1.7125 -2.8965 3.2748
C -0.7924 0.5668 -3.0738
H -1.0813 -1.7682 -5.2715
N -2.3308 -0.7555 -3.9999
H -1.7724 -3.6083 0.1497
H -2.9323 -1.2626 0.8876
C 1.9732 -1.8317 3.2964
C -1.0212 -2.8259 -0.0226
C 0.1097 -0.0374 0.6044
H 0.9254 -0.1762 -4.1987
H -0.3773 2.5538 2.1298
H 3.1128 2.9237 -0.8748
H 2.9002 -1.6954 2.7420
C -1.3613 0.2384 0.8697
H 1.4929 -1.6259 0.8612
C 0.6686 2.2944 2.2848
H 0.7825 1.7351 3.2104